Conformers of N#CNC[C@]1(NO)CC[C@@](C#N)(NN)CC1, computed (gas phase, atoms numbered as in the SMILES, hydrogens last, machine-learned potential, ±0.1 kcal/mol):

conformer	shape	energy above the lowest (kcal/mol)
1	C2-N3-C4-C5 -141°; N3-C4-C5-N6 -43°; C4-C5-N6-O7 -42°; C5-N6-O7-H21 -127°; C9-C10-N13-N14 -175°; C4 on C5 axial; N6 on C5 equatorial; C11 on C10 equatorial; N13 on C10 axial	0.00
2	C2-N3-C4-C5 -172°; N3-C4-C5-N6 -83°; C4-C5-N6-O7 66°; C5-N6-O7-H21 -138°; C9-C10-N13-N14 -172°; C4 on C5 axial; N6 on C5 equatorial; C11 on C10 equatorial; N13 on C10 axial; hydrogen bond N3-H···O7 2.14 Å	0.78
3	C2-N3-C4-C5 65°; N3-C4-C5-N6 -72°; C4-C5-N6-O7 -52°; C5-N6-O7-H21 -129°; C9-C10-N13-N14 -175°; C4 on C5 axial; N6 on C5 equatorial; C11 on C10 equatorial; N13 on C10 axial	1.46
4	C2-N3-C4-C5 146°; N3-C4-C5-N6 -63°; C4-C5-N6-O7 -54°; C5-N6-O7-H21 -126°; C9-C10-N13-N14 -175°; C4 on C5 axial; N6 on C5 equatorial; C11 on C10 equatorial; N13 on C10 axial	1.55
5	C2-N3-C4-C5 179°; N3-C4-C5-N6 56°; C4-C5-N6-O7 172°; C5-N6-O7-H21 127°; C9-C10-N13-N14 -176°	4.85